# Proton affinities of CC(=O)C(=O)CCl, computed (isolated molecules, 298.15 K, machine-learned potential, ±0.4 kcal/mol)

ion formed: atom; proton affinity (kcal/mol)
- CC(=[OH+])C(=O)CCl: O; 184.9
- CC(=O)C(=[OH+])CCl: O; 182.6